**Length of the C:O bond by substituent (computed, isolated molecules)**

substituent	molecule	length of the C:O bond (Å)
ethyl	CCc1cc(SC)no1	1.345
aminomethyl	CSc1cc(CN)on1	1.345
isopropyl	CSc1cc(C(C)C)on1	1.345
H	CSc1ccon1	1.340
fluoro	CSc1cc(F)on1	1.322
dimethylamino	CSc1cc(N(C)C)on1	1.341
ethynyl	C#Cc1cc(SC)no1	1.349
carbamoyl	CSc1cc(C(N)=O)on1	1.346
methoxycarbonyl	COC(=O)c1cc(SC)no1	1.342
methyl	CSc1cc(C)on1	1.344
trifluoromethyl	CSc1cc(C(F)(F)F)on1	1.337